Electron affinities of radicals (calculated, isolated molecules, 298.15 K, ±0.02 eV)

{"radical": "CC(=O)[CH]NC(=O)OCO", "anion": "CC(=O)[CH-]NC(=O)OCO", "electron_affinity_ev": 1.959}
{"radical": "O=C1C[C](c2ccco2)C(=O)N1", "anion": "O=C1C[C-](c2ccco2)C(=O)N1", "electron_affinity_ev": 2.100}
{"radical": "O=C1[CH]C(c2ccco2)C(=O)N1", "anion": "O=C1[CH-]C(c2ccco2)C(=O)N1", "electron_affinity_ev": 2.336}
{"radical": "[CH2]C(=O)CNC(=O)OCO", "anion": "[CH2-]C(=O)CNC(=O)OCO", "electron_affinity_ev": 2.476}
{"radical": "CC(=O)C[N]C(=O)OCO", "anion": "CC(=O)C[N-]C(=O)OCO", "electron_affinity_ev": 3.169}
{"radical": "CC(=O)CNC(=O)OC[O]", "anion": "CC(=O)CNC(=O)OC[O-]", "electron_affinity_ev": 3.311}
{"radical": "O=C1CC(c2ccco2)C(=O)[N]1", "anion": "O=C1CC(c2ccco2)C(=O)[N-]1", "electron_affinity_ev": 4.281}